**Geometry (computed, isolated molecules, Å, at the energy minimum)**

35
C9H18BFN2O4
O 0.71 -2.72 -0.45
N -0.70 1.12 1.34
H 1.13 2.61 -3.29
F 1.39 2.09 1.20
H -1.28 0.43 -1.31
H -0.18 -5.01 0.38
H -0.63 3.65 1.80
H -2.00 -1.24 0.13
H 0.91 -4.33 1.59
C -0.64 -0.32 1.53
C 2.36 0.48 -2.34
O -0.77 -3.19 1.17
H -3.04 2.00 3.36
C -0.46 -0.21 -0.99
O -1.46 3.32 2.14
N 1.42 1.36 -1.66
H 2.91 1.06 -3.08
H 1.87 -0.36 -2.86
H -0.68 -4.97 2.09
H 3.07 0.07 -1.63
B -1.57 1.95 2.12
H -0.18 -0.85 -1.82
O -2.56 1.35 2.85
C 0.54 1.99 -2.62
C -0.93 -1.05 0.20
C -0.23 -2.39 0.23
C 0.73 0.67 -0.58
H 1.47 0.03 -0.10
C -0.14 -4.46 1.31
H -0.02 1.27 -3.24
H -0.19 2.63 -2.12
C 0.27 1.67 0.47
H -1.35 -0.61 2.29
H 0.36 -0.60 1.89
H -0.12 2.57 -0.00

Structure: COC(=O)[C@@H]1C[C@@H](N(C)C)[C@H](F)N(B(O)O)C1